## Bond dissociation enthalpies (calculated, isolated molecules, 298.15 K, ±0.5 kcal/mol)

### NC(C(=O)NCC=O)[N+](=O)[O-]

bond	radicals formed	bond dissociation enthalpy (kcal/mol)
N-H	NC(C(=O)[N]CC=O)[N+](=O)[O-] + [H]	111.1
N-H	[NH]C(C(=O)NCC=O)[N+](=O)[O-] + [H]	103.8
C-N	NC([C]=O)[N+](=O)[O-] + [NH]CC=O	101.3
C-H	NC(C(=O)NC[C]=O)[N+](=O)[O-] + [H]	91.3
C-N	[NH]C(=O)C(N)[N+](=O)[O-] + [CH2]C=O	91.3
C-N	[NH2] + O=CCNC(=O)[CH][N+](=O)[O-]	88.7
C-H	NC(C(=O)N[CH]C=O)[N+](=O)[O-] + [H]	81.4
C-C	[CH2]NC(=O)C(N)[N+](=O)[O-] + [CH]=O	76.2
C-H	N[C](C(=O)NCC=O)[N+](=O)[O-] + [H]	75.3
C-C	N[CH][N+](=O)[O-] + O=[C]NCC=O	70.6
C-N	N[CH]C(=O)NCC=O + O=[N+][O-]	47.8

### NC(C(=O)NCCCO)c1ccc(Cl)cc1

bond	radicals formed	bond dissociation enthalpy (kcal/mol)
C-H	NC(C(=O)NCCCO)c1c[c]c(Cl)cc1 + [H]	114.6
C-H	NC(C(=O)NCCCO)c1[c]cc(Cl)cc1 + [H]	113.8
N-H	NC(C(=O)[N]CCCO)c1ccc(Cl)cc1 + [H]	111.6
O-H	NC(C(=O)NCCC[O])c1ccc(Cl)cc1 + [H]	107.8
C-N	[NH]C(=O)C(N)c1ccc(Cl)cc1 + [CH2]CCO	103.6
C-N	NC([C]=O)c1ccc(Cl)cc1 + [NH]CCCO	102.5
N-H	[NH]C(C(=O)NCCCO)c1ccc(Cl)cc1 + [H]	101.3
C-H	NC(C(=O)NC[CH]CO)c1ccc(Cl)cc1 + [H]	101.0
C-H	NC(C(=O)N[CH]CCO)c1ccc(Cl)cc1 + [H]	99.1
C-O	[CH2]CCNC(=O)C(N)c1ccc(Cl)cc1 + [OH]	98.3
C-Cl	NC(C(=O)NCCCO)c1cc[c]cc1 + [Cl]	97.1
C-H	NC(C(=O)NCC[CH]O)c1ccc(Cl)cc1 + [H]	95.2
C-C	[CH2]CNC(=O)C(N)c1ccc(Cl)cc1 + [CH2]O	91.7
C-C	N[CH]C(=O)NCCCO + Clc1cc[c]cc1	91.0
C-C	[CH2]NC(=O)C(N)c1ccc(Cl)cc1 + [CH2]CO	87.9
C-N	[NH2] + O=C([CH]c1ccc(Cl)cc1)NCCCO	78.7
C-H	N[C](C(=O)NCCCO)c1ccc(Cl)cc1 + [H]	77.0
C-C	N[CH]c1ccc(Cl)cc1 + O=[C]NCCCO	72.0

### NC(C(=O)NCCO)C1CC1

bond	radicals formed	bond dissociation enthalpy (kcal/mol)
N-H	NC(C(=O)[N]CCO)C1CC1 + [H]	110.9
C-H	NC(C(=O)NCCO)C1[CH]C1 + [H]	109.2
O-H	NC(C(=O)NCC[O])C1CC1 + [H]	107.8
C-H	NC([C]1CC1)C(=O)NCCO + [H]	106.6
N-H	[NH]C(C(=O)NCCO)C1CC1 + [H]	103.4
C-N	[NH]C(=O)C(N)C1CC1 + [CH2]CO	101.1
C-N	NC([C]=O)C1CC1 + [NH]CCO	99.7
C-O	[CH2]CNC(=O)C(N)C1CC1 + [OH]	97.3
C-H	NC(C(=O)N[CH]CO)C1CC1 + [H]	95.7
C-H	NC(C(=O)NC[CH]O)C1CC1 + [H]	92.6
C-C	N[CH]C(=O)NCCO + [CH]1CC1	87.4
C-C	N[CH]C1CC1 + O=[C]NCCO	83.7
C-H	N[C](C(=O)NCCO)C1CC1 + [H]	83.4
C-C	[CH2]NC(=O)C(N)C1CC1 + [CH2]O	82.3
C-N	[NH2] + O=C([CH]C1CC1)NCCO	82.2